## Enthalpies of isomers (calculated, gas phase, 298.15 K, ±0.2 kcal/mol)

### C7H11FN2O

isomer: ΔH relative to the lowest isomer listed (kcal/mol)
- CN1C[C@@](C)(C#N)O[C@@]1(C)F: 0.7
- CN1C[C@@](C)(C#N)O[C@]1(C)F: 0.0

### C12H11NOS

- C(=N/Cc1cccs1)/Oc1ccccc1: 0.8
- C(=N\Cc1cccs1)/Oc1ccccc1: 0.0

### C16H20F3NO2S2

- CS[C@@]1(Oc2ccccc2)C[C@@H](S)[C@H]2COCN[C@]2(C(F)(F)F)C1: 9.6
- CS[C@@]1(Oc2ccccc2)C[C@H](S)[C@@H]2COCN[C@@]2(C(F)(F)F)C1: 8.4
- CS[C@@]1(Oc2ccccc2)C[C@@H](S)[C@@H]2COCN[C@@]2(C(F)(F)F)C1: 4.3
- CS[C@@]1(Oc2ccccc2)C[C@@H](S)[C@H]2COCN[C@@]2(C(F)(F)F)C1: 0.0

### C7H12F3N

- N[C@@H]1C[C@@H](C(F)F)CC[C@H]1F: 0.8
- N[C@@H]1C[C@@H](C(F)F)CC[C@@H]1F: 0.2
- N[C@@H]1C[C@H](C(F)F)CC[C@H]1F: 0.1
- N[C@@H]1C[C@H](C(F)F)CC[C@@H]1F: 0.0